## Torsional energies of C=C=CCC=O (computed, gas phase, the rest relaxed at each angle, atoms numbered as in the SMILES, hydrogens last, machine-learned potential, ±0.4 kJ/mol)

C2-C3-C4-C5 angle (degrees): torsional energy (kJ/mol)
0: 11.2
15: 10.6
30: 9.6
45: 8.9
60: 8.2
75: 6.9
90: 4.5
105: 2.0
120: 0.4
135: 0.0
150: 0.8
165: 1.9
180: 2.5
195: 1.9
210: 0.8
225: 0.0
240: 0.4
255: 2.0
270: 4.5
285: 6.9
300: 8.2
315: 8.9
330: 9.6
345: 10.6